Bonds broken and formed, calculated (isolated molecules, 298.15 K, bond dissociation enthalpies in kJ/mol, machine-learned potential, ±1.9 kJ/mol):

C=C(C)C1CCN1 + BrBr → BrC1CCN1 + C=C(C)Br; broken C-C in C=C(C)C1CCN1 403.1, Br-Br in BrBr 192.5; formed C-Br in BrC1CCN1 298.9, C-Br in C=C(C)Br 330.6; ΔH 595.6 - 629.5 = -33.9 kJ/mol

CC1CCN1 + CCl → CC1CC(C)N1 + Cl; broken C-H in CC1CCN1 393.2, C-Cl in CCl 349.7; formed C-C in CC1CC(C)N1 361.8, H-Cl in Cl 431.1; ΔH 742.9 - 792.9 = -50.0 kJ/mol